Bond dissociation enthalpies, calculated (isolated molecules, 298.15 K, ±0.02 eV):

CC(=O)CCC(=O)C=Cc1ccccc1:

bond: radicals formed; bond dissociation enthalpy (eV)
C-C: [CH]=CC(=O)CCC(C)=O + [c]1ccccc1; 5.081
C-H: CC(=O)CCC(=O)C=Cc1cc[c]cc1 + [H]; 4.902
C-H: CC(=O)CCC(=O)C=Cc1c[c]ccc1 + [H]; 4.892
C-H: CC(=O)CCC(=O)C=Cc1[c]cccc1 + [H]; 4.864
C-H: CC(=O)CCC(=O)[C]=Cc1ccccc1 + [H]; 4.706
C-H: CC(=O)CCC(=O)C=[C]c1ccccc1 + [H]; 4.461
C-C: CC(=O)CC[C]=O + [CH]=Cc1ccccc1; 4.261
C-H: [CH2]C(=O)CCC(=O)C=Cc1ccccc1 + [H]; 4.200
C-H: CC(=O)C[CH]C(=O)C=Cc1ccccc1 + [H]; 4.017
C-H: CC(=O)[CH]CC(=O)C=Cc1ccccc1 + [H]; 4.002
C-C: [CH3] + O=[C]CCC(=O)C=Cc1ccccc1; 3.725
C-C: C[C]=O + [CH2]CC(=O)C=Cc1ccccc1; 3.699
C-C: [CH2]CC(C)=O + O=[C]C=Cc1ccccc1; 3.696
C-C: [CH2]C(C)=O + [CH2]C(=O)C=Cc1ccccc1; 3.474

CC(=O)NC=CC(=O)CC(=O)O:

C-N: CC([NH])=O + [CH]=CC(=O)CC(=O)O; 5.144
C-H: CC(=O)NC=[C]C(=O)CC(=O)O + [H]; 5.020
C-H: CC(=O)N[C]=CC(=O)CC(=O)O + [H]; 4.937
O-H: CC(=O)NC=CC(=O)CC([O])=O + [H]; 4.809
C-O: CC(=O)NC=CC(=O)C[C]=O + [OH]; 4.756
C-C: [CH]=CNC(C)=O + O=[C]CC(=O)O; 4.622
N-H: CC(=O)[N]C=CC(=O)CC(=O)O + [H]; 4.455
C-H: [CH2]C(=O)NC=CC(=O)CC(=O)O + [H]; 4.242
C-C: [CH3] + O=[C]NC=CC(=O)CC(=O)O; 3.996
C-H: CC(=O)NC=CC(=O)[CH]C(=O)O + [H]; 3.918
C-N: C[C]=O + [NH]C=CC(=O)CC(=O)O; 3.863
C-C: [CH2]C(=O)C=CNC(C)=O + O=[C]O; 3.688
C-C: CC(=O)NC=C[C]=O + [CH2]C(=O)O; 3.532

CC(=O)NC=CC(=O)CC1CC1:

C-N: CC([NH])=O + [CH]=CC(=O)CC1CC1; 5.102
C-H: CC(=O)NC=[C]C(=O)CC1CC1 + [H]; 4.962
C-H: CC(=O)N[C]=CC(=O)CC1CC1 + [H]; 4.910
C-H: CC(=O)NC=CC(=O)CC1[CH]C1 + [H]; 4.724
C-H: CC(=O)NC=CC(=O)C[C]1CC1 + [H]; 4.641
C-C: [CH]=CNC(C)=O + O=[C]CC1CC1; 4.544
N-H: CC(=O)[N]C=CC(=O)CC1CC1 + [H]; 4.424
C-H: [CH2]C(=O)NC=CC(=O)CC1CC1 + [H]; 4.239
C-C: [CH2]C(=O)C=CNC(C)=O + [CH]1CC1; 3.999
C-C: [CH3] + O=[C]NC=CC(=O)CC1CC1; 3.943
C-N: C[C]=O + [NH]C=CC(=O)CC1CC1; 3.829
C-H: CC(=O)NC=CC(=O)[CH]C1CC1 + [H]; 3.772
C-C: CC(=O)NC=C[C]=O + [CH2]C1CC1; 3.632

CC(=O)NCC(=O)C=CCF:

C-H: CC(=O)NCC(=O)[C]=CCF + [H]; 4.887
N-H: CC(=O)[N]CC(=O)C=CCF + [H]; 4.809
C-H: CC(=O)NCC(=O)C=[C]CF + [H]; 4.808
C-C: [CH]=CC(=O)CNC(C)=O + [CH2]F; 4.472
C-C: CC(=O)NC[C]=O + [CH]=CCF; 4.331
C-H: [CH2]C(=O)NCC(=O)C=CCF + [H]; 4.270
C-N: C[C]=O + [NH]CC(=O)C=CCF; 4.229
C-F: [CH2]C=CC(=O)CNC(C)=O + [F]; 4.080
C-N: CC([NH])=O + [CH2]C(=O)C=CCF; 3.942
C-C: [CH3] + O=[C]NCC(=O)C=CCF; 3.865
C-H: CC(=O)NCC(=O)C=C[CH]F + [H]; 3.510
C-H: CC(=O)N[CH]C(=O)C=CCF + [H]; 3.467
C-C: [CH2]NC(C)=O + O=[C]C=CCF; 3.433

CC(=O)NCC(=O)C=Cc1ccc(C)cc1:

C-C: [CH]=CC(=O)CNC(C)=O + Cc1cc[c]cc1; 5.154
C-H: CC(=O)NCC(=O)C=Cc1[c]cc(C)cc1 + [H]; 4.902
C-H: CC(=O)NCC(=O)C=Cc1c[c]c(C)cc1 + [H]; 4.893
C-H: CC(=O)NCC(=O)[C]=Cc1ccc(C)cc1 + [H]; 4.831
N-H: CC(=O)[N]CC(=O)C=Cc1ccc(C)cc1 + [H]; 4.793
C-C: CC(=O)NCC(=O)C=Cc1cc[c]cc1 + [CH3]; 4.503
C-H: CC(=O)NCC(=O)C=[C]c1ccc(C)cc1 + [H]; 4.503
C-C: CC(=O)NC[C]=O + [CH]=Cc1ccc(C)cc1; 4.357
C-H: [CH2]C(=O)NCC(=O)C=Cc1ccc(C)cc1 + [H]; 4.264
C-N: C[C]=O + Cc1ccc(C=CC(=O)C[NH])cc1; 4.234
C-N: CC([NH])=O + [CH2]C(=O)C=Cc1ccc(C)cc1; 3.965
C-C: [CH3] + Cc1ccc(C=CC(=O)CN[C]=O)cc1; 3.856
C-H: [CH2]c1ccc(C=CC(=O)CNC(C)=O)cc1 + [H]; 3.800
C-H: CC(=O)N[CH]C(=O)C=Cc1ccc(C)cc1 + [H]; 3.481
C-C: [CH2]NC(C)=O + Cc1ccc(C=C[C]=O)cc1; 3.415

CC(=O)NCC(=O)C=Cc1ccc(Cl)cc1:

C-C: [CH]=CC(=O)CNC(C)=O + Clc1cc[c]cc1; 5.143
C-H: CC(=O)NCC(=O)C=Cc1c[c]c(Cl)cc1 + [H]; 4.971
C-H: CC(=O)NCC(=O)C=Cc1[c]cc(Cl)cc1 + [H]; 4.876
N-H: CC(=O)[N]CC(=O)C=Cc1ccc(Cl)cc1 + [H]; 4.826
C-H: CC(=O)NCC(=O)[C]=Cc1ccc(Cl)cc1 + [H]; 4.767
C-H: CC(=O)NCC(=O)C=[C]c1ccc(Cl)cc1 + [H]; 4.491
C-C: CC(=O)NC[C]=O + [CH]=Cc1ccc(Cl)cc1; 4.331
C-H: [CH2]C(=O)NCC(=O)C=Cc1ccc(Cl)cc1 + [H]; 4.268
C-N: C[C]=O + [NH]CC(=O)C=Cc1ccc(Cl)cc1; 4.236
C-Cl: CC(=O)NCC(=O)C=Cc1cc[c]cc1 + [Cl]; 4.204
C-N: CC([NH])=O + [CH2]C(=O)C=Cc1ccc(Cl)cc1; 3.955
C-C: [CH3] + O=[C]NCC(=O)C=Cc1ccc(Cl)cc1; 3.866
C-H: CC(=O)N[CH]C(=O)C=Cc1ccc(Cl)cc1 + [H]; 3.465
C-C: [CH2]NC(C)=O + O=[C]C=Cc1ccc(Cl)cc1; 3.422

CC(=O)OC=CC(=O)C[SiH3]:

C-H: CC(=O)OC=[C]C(=O)C[SiH3] + [H]; 4.965
C-H: CC(=O)O[C]=CC(=O)C[SiH3] + [H]; 4.856
C-O: CC([O])=O + [CH]=CC(=O)C[SiH3]; 4.353
C-C: [CH]=COC(C)=O + O=[C]C[SiH3]; 4.286
C-H: [CH2]C(=O)OC=CC(=O)C[SiH3] + [H]; 4.261
C-C: [CH3] + O=[C]OC=CC(=O)C[SiH3]; 4.171
C-H: CC(=O)OC=CC(=O)[CH][SiH3] + [H]; 4.090
Si-H: CC(=O)OC=CC(=O)C[SiH2] + [H]; 4.029
C-C: CC(=O)OC=C[C]=O + [CH2][SiH3]; 3.566
C-Si: [CH2]C(=O)C=COC(C)=O + [SiH3]; 3.559
C-O: C[C]=O + [O]C=CC(=O)C[SiH3]; 3.285

CC(=O)OCC(=O)C=CS(C)(=O)=O:

C-H: CC(=O)OCC(=O)C=[C]S(C)(=O)=O + [H]; 4.798
C-H: CC(=O)OCC(=O)[C]=CS(C)(=O)=O + [H]; 4.628
C-H: [CH2]S(=O)(=O)C=CC(=O)COC(C)=O + [H]; 4.524
C-O: C[C]=O + CS(=O)(=O)C=CC(=O)C[O]; 4.358
C-H: [CH2]C(=O)OCC(=O)C=CS(C)(=O)=O + [H]; 4.292
C-C: [CH3] + CS(=O)(=O)C=CC(=O)CO[C]=O; 4.198
C-C: CC(=O)OC[C]=O + [CH]=CS(C)(=O)=O; 4.103
C-H: CC(=O)O[CH]C(=O)C=CS(C)(=O)=O + [H]; 3.841
C-O: CC([O])=O + [CH2]C(=O)C=CS(C)(=O)=O; 3.546
C-S: [CH]=CC(=O)COC(C)=O + C[S](=O)=O; 3.391
C-C: [CH2]OC(C)=O + CS(=O)(=O)C=C[C]=O; 3.344
C-S: CC(=O)OCC(=O)C=C[S](=O)=O + [CH3]; 3.156